## Conformers, computed (gas phase, atoms numbered as in the SMILES, hydrogens last, ±0.1 kcal/mol)

### C[C@@H](c1nccc(OC(F)(F)F)c1S)[C@H]1OC[C@@H]2NCCCN[C@H]12

conformer: shape | relative energy (kcal/mol)
1: C1-C2-C3-N4 88°; C6-C7-O8-C9 0°; C7-O8-C9-F10 -61°; C7-C13-S14-H31 0°; C1-C2-C15-O16 62° | 0.00
2: C1-C2-C3-N4 54°; C6-C7-O8-C9 1°; C7-O8-C9-F10 61°; C7-C13-S14-H31 -3°; C1-C2-C15-O16 57° | 2.27
3: C1-C2-C3-N4 58°; C6-C7-O8-C9 69°; C7-O8-C9-F10 50°; C7-C13-S14-H31 -179°; C1-C2-C15-O16 64° | 2.55
4: C1-C2-C3-N4 35°; C6-C7-O8-C9 -6°; C7-O8-C9-F10 -58°; C7-C13-S14-H31 145°; C1-C2-C15-O16 168° | 3.38
5: C1-C2-C3-N4 38°; C6-C7-O8-C9 -1°; C7-O8-C9-F10 -60°; C7-C13-S14-H31 148°; C1-C2-C15-O16 156° | 4.03

### C[C@@H](c1nccc(OC(F)(F)F)n1)C1CCCCC1

1: C1-C2-C3-N4 -116°; C6-C7-O8-C9 180°; C7-O8-C9-F10 180°; C1-C2-C14-C15 -177°; C2 on C14 equatorial | 0.00
2: C1-C2-C3-N4 62°; C6-C7-O8-C9 178°; C7-O8-C9-F10 -179°; C1-C2-C14-C15 -179°; C2 on C14 equatorial | 0.43
3: C1-C2-C3-N4 -134°; C6-C7-O8-C9 -180°; C7-O8-C9-F10 180°; C1-C2-C14-C15 -60°; C2 on C14 equatorial | 0.92
4: C1-C2-C3-N4 -149°; C6-C7-O8-C9 -175°; C7-O8-C9-F10 59°; C1-C2-C14-C15 70°; C2 on C14 equatorial | 1.02
5: C1-C2-C3-N4 43°; C6-C7-O8-C9 179°; C7-O8-C9-F10 62°; C1-C2-C14-C15 -60°; C2 on C14 equatorial | 1.26